Geometry of O=[N+]([O-])c1ccc(C[C@@H](O)[C@H](O)S)cc1, C9H11NO4S, calculated (isolated molecules, Å, at the energy minimum)

Rotational constants (GHz): 1.037, 0.264, 0.241

26
O=[N+]([O-])c1ccc(C[C@@H](O)[C@H](O)S)cc1
H 0.182 3.671 1.875
O 1.417 -4.398 -1.726
O -2.403 0.523 1.177
O 3.203 -3.191 -1.937
C 1.869 -0.894 -1.418
H -2.540 0.512 2.130
H -0.464 2.277 -0.839
H 0.235 0.417 1.702
O -0.869 1.378 3.172
H -0.591 -3.221 -1.193
C 1.226 -2.121 -1.426
C -1.038 1.397 -0.555
H -1.921 -1.174 -0.687
H -1.868 2.516 1.074
H -1.966 1.405 -1.127
C -0.249 0.155 -0.875
C -0.132 -2.246 -1.172
H 1.603 1.208 -1.125
H 2.926 -0.842 -1.626
S 1.006 2.629 1.702
H -0.174 1.300 3.830
C -1.436 1.521 0.912
C 1.119 0.241 -1.140
N 2.007 -3.328 -1.719
C -0.864 -1.100 -0.897
C -0.278 1.364 1.890